# Calculated enthalpies of isomers (gas phase, 298.15 K, ±0.2 kcal/mol)

## C12H11NO

isomer: enthalpy above the lowest of these (kcal/mol)
- CC#C/C=N\C(=O)Cc1ccccc1: 0.0
- CC#C/C=N/C(=O)Cc1ccccc1: 1.2

## C5H7FO

- C=C/C=C\[C@@H](O)F: 1.8
- C=C/C=C/[C@@H](O)F: 0.0